**Enthalpies of isomers (computed, gas phase, 298.15 K)**

C7H12O2S (±1.9 kJ/mol):

{"isomer": "O=C(O)C[C@@H]1CC[C@H](S)C1", "delta_h_relative_to_the_lowest_isomer_listed_kj_per_mol": 0.0}
{"isomer": "C=C(C)CSCCC(=O)O", "delta_h_relative_to_the_lowest_isomer_listed_kj_per_mol": 58.5}
{"isomer": "CC(C)CC(=O)C(=O)CS", "delta_h_relative_to_the_lowest_isomer_listed_kj_per_mol": 89.3}
{"isomer": "CSC[C@@H](CC=O)C(C)=O", "delta_h_relative_to_the_lowest_isomer_listed_kj_per_mol": 96.6}
{"isomer": "O=C(CC1CCC1)[C@@H](O)S", "delta_h_relative_to_the_lowest_isomer_listed_kj_per_mol": 156.6}
{"isomer": "CC/C=C/C=C/S(C)(=O)=O", "delta_h_relative_to_the_lowest_isomer_listed_kj_per_mol": 187.9}
{"isomer": "C=C[C@@H](CC(C)=O)[S@@](C)=O", "delta_h_relative_to_the_lowest_isomer_listed_kj_per_mol": 189.2}
{"isomer": "C=CCCC(=O)C[S@@](C)=O", "delta_h_relative_to_the_lowest_isomer_listed_kj_per_mol": 201.0}
{"isomer": "C=C[C@@H](CO)S/C=C/OC", "delta_h_relative_to_the_lowest_isomer_listed_kj_per_mol": 254.7}
{"isomer": "C[S@@](=O)[C@H](C=O)CC1CC1", "delta_h_relative_to_the_lowest_isomer_listed_kj_per_mol": 256.0}
{"isomer": "C=CO[C@@H](/C=C/C)[S@@](C)=O", "delta_h_relative_to_the_lowest_isomer_listed_kj_per_mol": 290.8}
{"isomer": "C#CCC[C@@H](CO)[S@@](C)=O", "delta_h_relative_to_the_lowest_isomer_listed_kj_per_mol": 310.3}

C7H8ClN3O2 (±2 kJ/mol):

{"isomer": "CN(C)c1nc(Cl)cc(C(=O)O)n1", "delta_h_relative_to_the_lowest_isomer_listed_kj_per_mol": 0.0}
{"isomer": "CC(=O)NCC(=O)n1cc(Cl)cn1", "delta_h_relative_to_the_lowest_isomer_listed_kj_per_mol": 64.0}
{"isomer": "COC(=O)c1nc(Cl)cc(CN)n1", "delta_h_relative_to_the_lowest_isomer_listed_kj_per_mol": 71.9}

C6H12O2S (±0.8 kJ/mol):

{"isomer": "CC/C=C/OC[S@@](C)=O", "delta_h_relative_to_the_lowest_isomer_listed_kj_per_mol": 0.0}
{"isomer": "CC/C=C\\OC[S@@](C)=O", "delta_h_relative_to_the_lowest_isomer_listed_kj_per_mol": 0.5}

C16H30N2OS (±1.3 kJ/mol):

{"isomer": "CC[C@@H](O)[C@H]1CC[C@H]2SCC[C@@]12N[C@H]1CCC[C@@H](C)N1", "delta_h_relative_to_the_lowest_isomer_listed_kj_per_mol": 0.0}
{"isomer": "CC[C@@H](O)[C@@H]1CC[C@H]2SCC[C@]21N[C@@H]1CCC[C@H](C)N1", "delta_h_relative_to_the_lowest_isomer_listed_kj_per_mol": 14.1}
{"isomer": "CC[C@@H](O)[C@@H]1CC[C@@H]2SCC[C@@]21N[C@@H]1CCC[C@H](C)N1", "delta_h_relative_to_the_lowest_isomer_listed_kj_per_mol": 18.8}
{"isomer": "CC[C@@H](O)[C@@H]1CC[C@H]2SCC[C@@]21N[C@@H]1CCC[C@@H](C)N1", "delta_h_relative_to_the_lowest_isomer_listed_kj_per_mol": 50.2}

C2H3N3OS (±1.4 kJ/mol):

{"isomer": "Nc1nc(O)ns1", "delta_h_relative_to_the_lowest_isomer_listed_kj_per_mol": 0.0}
{"isomer": "Nc1nsnc1O", "delta_h_relative_to_the_lowest_isomer_listed_kj_per_mol": 24.7}
{"isomer": "N#CNC(=O)NS", "delta_h_relative_to_the_lowest_isomer_listed_kj_per_mol": 76.6}
{"isomer": "OCc1nnsn1", "delta_h_relative_to_the_lowest_isomer_listed_kj_per_mol": 142.1}
{"isomer": "[N-]=[N+]=NC(=O)CS", "delta_h_relative_to_the_lowest_isomer_listed_kj_per_mol": 186.9}
{"isomer": "OCc1nnns1", "delta_h_relative_to_the_lowest_isomer_listed_kj_per_mol": 194.3}
{"isomer": "ONc1ncns1", "delta_h_relative_to_the_lowest_isomer_listed_kj_per_mol": 195.8}
{"isomer": "N#CNC(=S)NO", "delta_h_relative_to_the_lowest_isomer_listed_kj_per_mol": 235.7}

C10H18N2O3S2 (±1.1 kJ/mol):

{"isomer": "NN[C@H]1C[C@H](S(=O)(=O)[C@@H]2CCC[C@@H](C=O)S2)C1", "delta_h_relative_to_the_lowest_isomer_listed_kj_per_mol": 0.0}
{"isomer": "NN[C@H]1C[C@@H](S(=O)(=O)[C@@H]2CCC[C@@H](C=O)S2)C1", "delta_h_relative_to_the_lowest_isomer_listed_kj_per_mol": 8.1}
{"isomer": "NN[C@H]1C[C@@H](S(=O)(=O)[C@@H]2CCC[C@H](C=O)S2)C1", "delta_h_relative_to_the_lowest_isomer_listed_kj_per_mol": 8.5}
{"isomer": "NN[C@H]1C[C@H](S(=O)(=O)[C@@H]2CCC[C@H](C=O)S2)C1", "delta_h_relative_to_the_lowest_isomer_listed_kj_per_mol": 10.4}

C7H8ClNO2 (±0.9 kJ/mol):

{"isomer": "O/N=C(/CCl)Cc1ccco1", "delta_h_relative_to_the_lowest_isomer_listed_kj_per_mol": 0.0}
{"isomer": "O/N=C(\\CCl)Cc1ccco1", "delta_h_relative_to_the_lowest_isomer_listed_kj_per_mol": 4.0}

C3H5F4N (±1.5 kJ/mol):

{"isomer": "N[C@@H](F)CC(F)(F)F", "delta_h_relative_to_the_lowest_isomer_listed_kj_per_mol": 0.0}
{"isomer": "N[C@@H](CF)C(F)(F)F", "delta_h_relative_to_the_lowest_isomer_listed_kj_per_mol": 37.9}
{"isomer": "FCNCC(F)(F)F", "delta_h_relative_to_the_lowest_isomer_listed_kj_per_mol": 40.2}